Isomers (computed, isolated molecules, 298.15 K)

C14H20N2S2 (±0.8 kcal/mol)

isomer,relative enthalpy (kcal/mol)
C(=C/C1(CSc2ncc[nH]2)CC1)/C1CCSCC1,31.3
C(=N/[C@H]1CC[C@H]2CCNC[C@@H]2SC1)/c1cccs1,19.0
c1snnc1CS[C@]12CCC[C@]13CCC[C@@H]3CC2,13.4
c1c(N[C@H]2CCCCCSC2)ncc2c1CCS2,0.0

C8H10N2O3 (±0.2 kcal/mol)

isomer,relative enthalpy (kcal/mol)
COC[C@H]1C(=O)NC(=O)[C@H]1CC#N,0.5
COC[C@H]1C(=O)NC(=O)[C@@H]1CC#N,0.0

C20H27N3O (±1 kcal/mol)

isomer,relative enthalpy (kcal/mol)
C(#C[C@@]12CCC[C@@H]1CCC2)c1nc(O[C@]23CC[C@H]2CCCN3)c[nH]1,44.7
CC(C)c1cccc2cc3c(c(CCO)c12)NCN3CNC1CC1,29.0
C#C[C@](C)(Cc1c[nH]c(C(N)=O)n1)[C@]12CCC[C@H]1CC[C@@H]1CC[C@@H]12,28.7
CC(C)(C)[C@H]1CCOC[C@]1(/C=C/c1cccnc1)Nc1ccc[nH]1,27.8
CNc1c([C@H](O)[C@@H]2CC[C@H]3NC[C@H]3C2)ccc2ccc(CN)cc12,18.1
c1ccc2c(NCN3CCC[C@H]3CC[C@@H]3CNCO3)cccc2c1,8.7
OCc1nnc2c(CC[C@H]3CCC[C@H]4CCCC[C@@H]43)cccc2n1,2.5
CC[C@H]1CC[C@@H]2OCNC[C@]2(Cc2cccc3nccnc23)CC1,0.0

C8H11N7O2S (±0.8 kcal/mol)

isomer,relative enthalpy (kcal/mol)
CN(C)c1ncnnc1S(=O)(=O)Nc1cn[nH]c1,58.7
Cc1ccnc(N[C@H](c2nc[nH]n2)S(N)(=O)=O)n1,0.0

C10H19NO (±0.2 kcal/mol)

isomer,relative enthalpy (kcal/mol)
CC(C)(C)[C@]12CCN[C@@H]1COC2,23.0
CC(C)(C)[C@]12CCN[C@H]1COC2,0.0

C11H12O (±0.2 kcal/mol)

isomer,relative enthalpy (kcal/mol)
CC(=O)/C(C)=C\c1ccccc1,1.0
CC(=O)/C(C)=C/c1ccccc1,0.0

C12H15N (±0.2 kcal/mol)

isomer,relative enthalpy (kcal/mol)
C=CC[C@H]1N[C@H]1c1ccc(C)cc1,0.0
C=CC[C@H]1N[C@@H]1c1ccc(C)cc1,0.0

C5H10O5 (±0.5 kcal/mol)

isomer,relative enthalpy (kcal/mol)
COCC(O)(O)C(=O)OC,14.9
O=C(OCO)OCCCO,2.6
CO[C@](O)(CO)OC(C)=O,0.5
CO[C@](O)(CO)CC(=O)O,0.0